**Calculated conformers (isolated molecules, atoms numbered as in the SMILES, hydrogens last, ±0.004 eV)**

**CS[C@H]1COC[C@H](N)c2ccccc21**

conformer,shape,energy above the lowest (eV)
1,C1-S2-C3-C4 169°; C6-C7-N8-H24 172°,0.000
2,C1-S2-C3-C4 164°; C6-C7-N8-H24 62°,0.032
3,C1-S2-C3-C4 -78°; C6-C7-N8-H24 -67°,0.041
4,C1-S2-C3-C4 60°; C6-C7-N8-H24 -67°,0.051
5,C1-S2-C3-C4 50°; C6-C7-N8-H24 54°,0.089

**CS[C@H]1COC[C@@H](N)c2ccccc21**

conformer,shape,energy above the lowest (eV)
1,C1-S2-C3-C4 166°; C6-C7-N8-H24 -179°,0.000
2,C1-S2-C3-C4 75°; C6-C7-N8-H24 -179°,0.004
3,C1-S2-C3-C4 166°; C6-C7-N8-H24 54°,0.023
4,C1-S2-C3-C4 -51°; C6-C7-N8-H24 -62°,0.041
5,C1-S2-C3-C4 75°; C6-C7-N8-H24 62°,0.045

**NC[C@H](c1ccccc1)c1cccs1**

conformer,shape,energy above the lowest (eV)
1,H15-N1-C2-C3 171°; N1-C2-C3-C4 61°; C2-C3-C4-C5 -96°; C2-C3-C10-C11 -143°,0.000
2,H15-N1-C2-C3 66°; N1-C2-C3-C4 -61°; C2-C3-C4-C5 125°; C2-C3-C10-C11 -125°,0.002
3,H15-N1-C2-C3 179°; N1-C2-C3-C4 58°; C2-C3-C4-C5 -96°; C2-C3-C10-C11 28°,0.007
4,H15-N1-C2-C3 62°; N1-C2-C3-C4 74°; C2-C3-C4-C5 157°; C2-C3-C10-C11 -80°,0.056
5,H15-N1-C2-C3 69°; N1-C2-C3-C4 -170°; C2-C3-C4-C5 146°; C2-C3-C10-C11 -115°,0.094

**C=C(C)c1nc[nH]c1[C@](C)(C[N+](=O)[O-])CC(F)(F)F**

conformer,shape,energy above the lowest (eV)
1,C1-C2-C4-N5 118°; N7-C8-C9-C10 15°; C8-C9-C11-N12 43°; C9-C11-N12-O13 -113°; C8-C9-C15-C16 -74°,0.000
2,C1-C2-C4-N5 -114°; N7-C8-C9-C10 -10°; C8-C9-C11-N12 172°; C9-C11-N12-O13 -98°; C8-C9-C15-C16 -66°,0.016
3,C1-C2-C4-N5 -116°; N7-C8-C9-C10 -3°; C8-C9-C11-N12 65°; C9-C11-N12-O13 -91°; C8-C9-C15-C16 -63°,0.053

**O=C(O)N(OB(O)OB(O)O)[C@]1(F)CC[C@@H]1F**

conformer,shape,energy above the lowest (eV)
1,O1-C2-O3-H18 0°; O1-C2-N4-O5 -1°; C2-N4-O5-B6 -66°; N4-O5-B6-O7 -26°; O5-B6-O7-H19 178°; hydrogen bond O11-H···O1 1.98 Å,0.000
2,O1-C2-O3-H18 -3°; O1-C2-N4-O5 -162°; C2-N4-O5-B6 -93°; N4-O5-B6-O7 175°; O5-B6-O7-H19 178°,0.040
3,O1-C2-O3-H18 6°; O1-C2-N4-O5 25°; C2-N4-O5-B6 -88°; N4-O5-B6-O7 169°; O5-B6-O7-H19 -9°,0.201
4,O1-C2-O3-H18 -175°; O1-C2-N4-O5 173°; C2-N4-O5-B6 130°; N4-O5-B6-O7 -179°; O5-B6-O7-H19 0°; hydrogen bond O3-H···O5 1.97 Å,0.204

**OCC[C@](/C=N/O)(CO)c1ccn[nH]1**

conformer,shape,energy above the lowest (eV)
1,H15-O1-C2-C3 -178°; O1-C2-C3-C4 80°; C2-C3-C4-C5 73°; C3-C4-C5-N6 4°; C5-N6-O7-H21 -179°; hydrogen bond O9-H···O1 1.92 Å; hydrogen bond N14-H···O9 2.11 Å,0.000
2,H15-O1-C2-C3 -177°; O1-C2-C3-C4 -78°; C2-C3-C4-C5 -172°; C3-C4-C5-N6 -5°; C5-N6-O7-H21 180°; hydrogen bond O9-H···O1 1.78 Å; hydrogen bond N14-H···O9 2.04 Å,0.008
3,H15-O1-C2-C3 -175°; O1-C2-C3-C4 68°; C2-C3-C4-C5 155°; C3-C4-C5-N6 -119°; C5-N6-O7-H21 179°; hydrogen bond O9-H···N6 2.18 Å; hydrogen bond N14-H···O1 1.88 Å,0.061
4,H15-O1-C2-C3 -179°; O1-C2-C3-C4 171°; C2-C3-C4-C5 180°; C3-C4-C5-N6 -121°; C5-N6-O7-H21 -180°; hydrogen bond O9-H···N6 2.09 Å; hydrogen bond N14-H···O9 2.09 Å,0.087
5,H15-O1-C2-C3 -55°; O1-C2-C3-C4 78°; C2-C3-C4-C5 177°; C3-C4-C5-N6 -119°; C5-N6-O7-H21 180°; hydrogen bond O9-H···N6 2.07 Å; hydrogen bond N14-H···O9 2.06 Å,0.103